A relaxed molecule: calculated positions (Å); atoms in the order of the SMILES, hydrogens last

**C=C(C#CC)/C=C/c1ccco1**

22
C=C(C#CC)/C=C/c1ccco1
C -0.486 -1.960 -2.624
C -0.382 -1.427 -1.390
C -0.696 -2.205 -0.228
C -0.954 -2.835 0.771
C -1.275 -3.614 1.962
C 0.049 -0.045 -1.208
C 0.182 0.552 -0.011
C 0.608 1.914 0.171
C 0.794 2.668 1.294
C 1.229 3.955 0.852
C 1.275 3.888 -0.500
O 0.901 2.658 -0.936
H -0.803 -2.981 -2.770
H -0.248 -1.365 -3.494
H -0.962 -3.088 2.862
H -2.347 -3.790 2.028
H -0.772 -4.578 1.938
H 0.269 0.510 -2.111
H -0.038 0.001 0.893
H 0.640 2.336 2.305
H 1.475 4.810 1.457
H 1.538 4.596 -1.263